Proton affinities (computed, gas phase, 298.15 K, ±2 kJ/mol)

O=[N+]([O-])c1ccnc(S)c1:

ion formed: atom; proton affinity (kJ/mol)
- O=[N+]([O-])c1cc[nH+]c(S)c1: N; 870.3
- O=[N+]([O-])c1ccnc([SH2+])c1: S; 740.2

NC(=O)c1ccc(C2CC2)s1:

- NC(=[OH+])c1ccc(C2CC2)s1: O; 910.0

C#CCc1ncccn1:

- C#CCc1nccc[nH+]1: N; 923.5

CP(C)COC(=N)CP(C)C:

- CP(C)CC(=N)OC[PH+](C)C: P; 980.9
- CP(C)COC(=[NH2+])CP(C)C: N; 979.9
- CP(C)COC(=N)C[PH+](C)C: P; 977.6
- CP(C)C[OH+]C(=N)CP(C)C: O; 825.2